Conformers of CC(C)[C@@H]1[C@@H](C(=O)OC2NCCN2)CN1C#N, calculated (gas phase, atoms numbered as in the SMILES, hydrogens last, machine-learned potential, ±0.4 kJ/mol)

| conformer | shape | relative energy (kJ/mol) |
| --- | --- | --- |
| 1 | C1-C2-C4-C5 167°; C4-C5-C6-O7 72°; C5-C6-O8-C9 179°; C6-O8-C9-N10 176° | 0.00 |
| 2 | C1-C2-C4-C5 -68°; C4-C5-C6-O7 28°; C5-C6-O8-C9 -174°; C6-O8-C9-N10 -174° | 0.57 |
| 3 | C1-C2-C4-C5 -70°; C4-C5-C6-O7 -141°; C5-C6-O8-C9 173°; C6-O8-C9-N10 -72° | 1.40 |
| 4 | C1-C2-C4-C5 52°; C4-C5-C6-O7 -6°; C5-C6-O8-C9 -174°; C6-O8-C9-N10 -175° | 4.71 |
| 5 | C1-C2-C4-C5 47°; C4-C5-C6-O7 86°; C5-C6-O8-C9 175°; C6-O8-C9-N10 -174° | 4.97 |